# Conformers, computed (isolated molecules, atoms numbered as in the SMILES, hydrogens last, ±0.4 kJ/mol)

## O=C(O)C[C@H]1C=C(S)C1

conformer: shape, energy above the lowest (kJ/mol)
1: O1-C2-O3-H10 0°; O1-C2-C4-C5 1°; C2-C4-C5-C6 70°; C6-C7-S8-H15 0°, 0.00
2: O1-C2-O3-H10 0°; O1-C2-C4-C5 2°; C2-C4-C5-C6 -171°; C6-C7-S8-H15 0°, 0.25
3: O1-C2-O3-H10 2°; O1-C2-C4-C5 -82°; C2-C4-C5-C6 -46°; C6-C7-S8-H15 -3°, 3.83
4: O1-C2-O3-H10 1°; O1-C2-C4-C5 -94°; C2-C4-C5-C6 70°; C6-C7-S8-H15 0°, 3.85
5: O1-C2-O3-H10 0°; O1-C2-C4-C5 -173°; C2-C4-C5-C6 -172°; C6-C7-S8-H15 0°, 6.10

## O=C(O)C[C@H]1C=C([SiH3])C1

1: O1-C2-O3-H10 0°; O1-C2-C4-C5 3°; C2-C4-C5-C6 71°, 0.00
2: O1-C2-O3-H10 0°; O1-C2-C4-C5 -1°; C2-C4-C5-C6 -171°, 0.39
3: O1-C2-O3-H10 0°; O1-C2-C4-C5 -91°; C2-C4-C5-C6 70°, 3.73
4: O1-C2-O3-H10 -1°; O1-C2-C4-C5 91°; C2-C4-C5-C6 -40°, 5.77
5: O1-C2-O3-H10 2°; O1-C2-C4-C5 -84°; C2-C4-C5-C6 -45°, 8.72

## O=C(O)C[C@H]1C=C(c2ccc([N+](=O)[O-])cc2)C1

1: O1-C2-O3-H18 0°; O1-C2-C4-C5 0°; C2-C4-C5-C6 70°; C6-C7-C8-C9 -179°; C10-C11-N12-O13 180°, 0.00
2: O1-C2-O3-H18 0°; O1-C2-C4-C5 98°; C2-C4-C5-C6 -167°; C6-C7-C8-C9 4°; C10-C11-N12-O13 -179°, 3.53
3: O1-C2-O3-H18 1°; O1-C2-C4-C5 -81°; C2-C4-C5-C6 -46°; C6-C7-C8-C9 -3°; C10-C11-N12-O13 -180°, 3.72
4: O1-C2-O3-H18 -1°; O1-C2-C4-C5 -25°; C2-C4-C5-C6 -49°; C6-C7-C8-C9 178°; C10-C11-N12-O13 -180°, 8.54

## O=CC1=C[C@H](CF)C1

1: O1-C2-C3-C4 -180°; C4-C5-C6-F7 70°, 0.00
2: O1-C2-C3-C4 1°; C4-C5-C6-F7 71°, 9.88

## O=CC1=C[C@H](CO)C1

1: O1-C2-C3-C4 -180°; C4-C5-C6-O7 70°; C5-C6-O7-H14 -180°, 0.00
2: O1-C2-C3-C4 -179°; C4-C5-C6-O7 -173°; C5-C6-O7-H14 63°, 1.11
3: O1-C2-C3-C4 -177°; C4-C5-C6-O7 -53°; C5-C6-O7-H14 57°, 1.38
4: O1-C2-C3-C4 -179°; C4-C5-C6-O7 -171°; C5-C6-O7-H14 179°, 1.93
5: O1-C2-C3-C4 2°; C4-C5-C6-O7 -54°; C5-C6-O7-H14 57°, 8.14

## O=C[C@H]1C=C(C2CCC2)C1

1: O1-C2-C3-C4 129°; C4-C5-C6-C7 131°, 0.00
2: O1-C2-C3-C4 129°; C4-C5-C6-C7 -129°, 2.93
3: O1-C2-C3-C4 -106°; C4-C5-C6-C7 -129°, 3.65